Calculated positions (Å), relaxed molecules. Atoms in the order of the SMILES, hydrogens last

CC#CCC(=O)S

13
CC#CCC(=O)S
C -0.635 -2.033 -1.761
C -0.143 -1.233 -0.644
C 0.255 -0.559 0.273
C 0.721 0.290 1.360
C 0.384 1.770 1.224
O 0.728 2.570 2.052
S -0.544 2.207 -0.233
H -1.252 -1.422 -2.418
H -1.239 -2.864 -1.402
H 0.191 -2.434 -2.343
H 0.300 -0.029 2.315
H 1.805 0.236 1.463
H -0.570 3.501 0.115

CC#C[C@H]1C(=O)N[C@@H]1C#N

16
CC#C[C@H]1C(=O)N[C@@H]1C#N
C 1.812 2.441 -1.531
C 0.872 1.454 -1.013
C 0.088 0.637 -0.595
C -0.828 -0.365 -0.097
C -0.544 -1.839 -0.501
O -0.443 -2.438 -1.528
N -0.442 -2.208 0.817
C -0.594 -0.869 1.367
C -1.722 -0.703 2.284
N -2.615 -0.563 3.006
H 1.292 3.353 -1.815
H 2.557 2.691 -0.779
H 2.326 2.051 -2.407
H -1.870 -0.100 -0.276
H -0.201 -3.082 1.253
H 0.310 -0.460 1.814

CN(C)C[C@H](CC=O)[C@H]1CO1

26
CN(C)C[C@H](CC=O)[C@H]1CO1
C -0.776 1.872 -1.339
N -0.601 1.722 0.096
C -0.357 3.021 0.696
C 0.500 0.821 0.405
C 0.226 -0.629 0.015
C -1.043 -1.145 0.679
C -1.632 -2.370 0.042
O -1.265 -2.848 -1.005
C 1.410 -1.473 0.400
C 1.890 -2.565 -0.441
O 2.584 -1.312 -0.397
H -1.581 2.580 -1.529
H 0.136 2.243 -1.830
H -1.050 0.923 -1.795
H 0.556 3.497 0.307
H -0.254 2.916 1.776
H -1.200 3.680 0.494
H 0.669 0.865 1.485
H 1.433 1.144 -0.083
H 0.116 -0.709 -1.068
H -0.880 -1.358 1.740
H -1.813 -0.367 0.655
H -2.477 -2.825 0.591
H 1.616 -1.523 1.467
H 1.368 -2.768 -1.367
H 2.424 -3.393 0.007